**Computed enthalpies of isomers (isolated molecules, 298.15 K)**

C8H10FN3S3 (±0.2 kcal/mol):

isomer                              enthalpy above the lowest of these (kcal/mol)
CN(c1nc(F)ns1)[C@@]12CC[C@H]1CSS2   22.3
CN(c1nc(F)ns1)[C@@]12CC[C@@H]1CSS2  0.0

C18H31N3OS (±1 kcal/mol):

isomer                                                       enthalpy above the lowest of these (kcal/mol)
C[C@@]12CSCC[C@@H]1CCN(C(=O)N[C@@H]1C[C@@H]3CCCC[C@H]3N1)C2  0.0
CC[C@@H]1OC[C@](C)(NC)[C@@H]2CNCC[C@@H]2[C@H]1CNc1ccsc1      55.2
O=C(N[C@@H]1CCCCCN1)[C@H]1C[C@@]23CSCC[C@@H]2CCC[C@H]3N1     11.6
CN1SCCC[C@@H]2CC[C@H](C(=O)N[C@@]34CC[C@@H]3CCNC4)C[C@@H]21  45.8
CC[C@@]1(N[C@@H]2CCN[C@H]2CCc2ccc[nH]2)COCCC[C@H]1S          46.8

C10H7N3O (±0.6 kcal/mol):

isomer                       enthalpy above the lowest of these (kcal/mol)
O=Cc1ccnc(-c2ccncc2)n1       26.4
N#Cc1c[nH]c2cc(C(N)=O)ccc12  0.0
N#Cc1cc(Oc2ccccc2)[nH]n1     46.6
N#Cc1ccc2c(C(N)=O)c[nH]c2c1  0.6
N#Cc1ccc(-c2cc(O)[nH]n2)cc1  30.8

C8H11F3N2O (±0.2 kcal/mol):

isomer                                   enthalpy above the lowest of these (kcal/mol)
NC(=O)[C@@]12CN[C@@H]1CC[C@@H]2C(F)(F)F  0.0
NC(=O)[C@@]12CN[C@@H]1CC[C@H]2C(F)(F)F   2.4
NC(=O)[C@@]12CN[C@H]1CC[C@H]2C(F)(F)F    30.0
NC(=O)[C@@]12CN[C@H]1CC[C@@H]2C(F)(F)F   24.3

C11H27N4P (±0.3 kcal/mol):

isomer                                  enthalpy above the lowest of these (kcal/mol)
CP(C)N1CN[C@@H](NN)C[C@@H](C(C)(C)C)C1  0.0
CP(C)N1CN[C@@H](NN)C[C@H](C(C)(C)C)C1   1.0

C7H10O5 (±0.5 kcal/mol):

isomer                           enthalpy above the lowest of these (kcal/mol)
COC(=O)[C@@H](CC=O)OC(C)=O       4.9
COCOC(=O)/C=C/OC(C)=O            20.2
CC(=O)CCC(=O)OC(=O)CO            0.0
COCC(=O)/C=C(\O)CC(=O)O          12.5
COC(=O)CC(=O)OCC(C)=O            2.4
C=CCOC(=O)[C@@H](O)C(=O)OC       22.2
O=C(CCO)CCC(=O)C(=O)O            3.3
COC(=O)[C@@H]1CO[C@H](C(=O)O)C1  0.3

C14H12N4O2S (±0.9 kcal/mol):

isomer                                    enthalpy above the lowest of these (kcal/mol)
Nc1ccc(NS(=O)(=O)c2ccccc2)c2ncncc12       0.0
O=C(CCOc1cccnn1)Nc1ccc2sccc2n1            14.0
Nc1ncccc1/N=N/[C@@H]1CSc2cccc(C(=O)O)c21  5.0
c1cc2c(nn1)C[C@@H](OCc1cncc3ncsc13)OC2    35.7

C7H9ClO3 (±0.2 kcal/mol):

isomer                            enthalpy above the lowest of these (kcal/mol)
O=C(O)[C@@H]1CCC(=O)[C@@H](Cl)C1  0.0
O=C(O)[C@@H]1CCC(=O)[C@H](Cl)C1   0.9